Deprotonation enthalpies of CC(O)C(O)P(C)C, calculated (isolated molecules, 298.15 K, from a machine-learned potential, ±1.9 kJ/mol):

ion formed: atom; deprotonation enthalpy (kJ/mol)
CC(O)C([O-])P(C)C: O; 1477
CC([O-])C(O)P(C)C: O; 1489